**Bond strengths, computed (gas phase, 298.15 K, ±1.9 kJ/mol)**

**NCCNCF**

bond: radicals formed, bond dissociation enthalpy (kJ/mol)
C-C: [CH2]N + [CH2]NCF, 327.3
C-N: amino radical ([NH2]) + [CH2]CNCF, 364.3
C-N: [CH2]CN + [NH]CF, 367.1
C-H: N[CH]CNCF + hydrogen atom ([H]), 383.5
C-N: [NH]CCN + [CH2]F, 386.1
C-H: NC[CH]NCF + hydrogen atom ([H]), 388.3
C-H: NCCN[CH]F + hydrogen atom ([H]), 413.2
N-H: NCC[N]CF + hydrogen atom ([H]), 416.8
N-H: [NH]CCNCF + hydrogen atom ([H]), 418.7
C-F: [CH2]NCCN + fluorine atom ([F]), 469.7

**OCCn1cnnc1O**

C-N: [CH2]CO + OC1=NN=C[N]1, 338.4
O-H: [O]c1nncn1CCO + hydrogen atom ([H]), 341.2
C-C: [CH2]O + [CH2]n1cnnc1O, 348.0
C-H: O[CH]Cn1cnnc1O + hydrogen atom ([H]), 399.9
C-O: hydroxyl radical ([OH]) + [CH2]Cn1cnnc1O, 401.4
C-H: OC[CH]n1cnnc1O + hydrogen atom ([H]), 404.7
O-H: [O]CCn1cnnc1O + hydrogen atom ([H]), 446.6
C-H: OCCn1[c]nnc1O + hydrogen atom ([H]), 496.1
C-O: OCCn1[c]nnc1 + hydroxyl radical ([OH]), 504.7